# Vibrations (computed, isolated molecules, harmonic)

## CNc1onc(N[C@H](C#N)[C@H](N)O)c1[C@@H](N)CNCN, C10H20N8O2

Frequencies (harmonic, cm-1): 22, 39, 43, 68, 74, 91, 100, 106, 119, 130, 150, 167, 185, 189, 214, 229, 245, 265, 275, 293, 315, 328, 343, 363, 372, 398, 441, 448, 480, 495, 518, 555, 569, 584, 600, 665, 671, 704, 754, 760, 765, 810, 827, 902, 908, 923, 940, 954, 959, 972, 993, 1000, 1019, 1029, 1068, 1103, 1114, 1124, 1142, 1158, 1166, 1181, 1189, 1203, 1220, 1240, 1262, 1287, 1297, 1332, 1346, 1361, 1366, 1381, 1403, 1410, 1427, 1430, 1446, 1456, 1470, 1483, 1502, 1509, 1515, 1526, 1533, 1566, 1588, 1650, 1655, 1666, 1699, 2284, 2934, 3027, 3028, 3034, 3043, 3076, 3093, 3107, 3122, 3160, 3450, 3484, 3489, 3490, 3504, 3567, 3572, 3578, 3609, 3616
Zero-point energy: 9.182 eV
Entropy at 298.15 K (vibrations below 60 cm^-1 counted as 60): 635.2 J/(mol K)
Rotational constants (GHz): 0.405, 0.260, 0.200

## CNc1onc(N[C@H](C#N)[C@@H](N)O)c1[C@@H](N)CNCN, C10H20N8O2

Frequencies (harmonic, cm-1): 19, 25, 32, 42, 58, 72, 82, 96, 110, 120, 130, 142, 147, 160, 180, 193, 223, 254, 260, 279, 311, 312, 324, 362, 378, 388, 399, 436, 447, 486, 517, 553, 571, 597, 636, 662, 673, 714, 750, 754, 792, 815, 824, 845, 864, 877, 890, 920, 938, 961, 974, 993, 1026, 1039, 1078, 1083, 1097, 1117, 1139, 1144, 1160, 1173, 1181, 1206, 1223, 1241, 1254, 1282, 1304, 1327, 1341, 1356, 1367, 1382, 1392, 1403, 1412, 1426, 1450, 1458, 1466, 1483, 1500, 1501, 1508, 1522, 1528, 1572, 1592, 1647, 1659, 1660, 1707, 2279, 2948, 2964, 3016, 3023, 3034, 3054, 3100, 3104, 3121, 3158, 3469, 3498, 3504, 3507, 3522, 3597, 3600, 3610, 3624, 3790
Zero-point energy: 9.145 eV
Entropy at 298.15 K (vibrations below 60 cm^-1 counted as 60): 656.7 J/(mol K)
Rotational constants (GHz): 0.369, 0.262, 0.185

## C=C(C)/C=N/OC(=O)CCO, C7H11NO3

Frequencies (harmonic, cm-1): 20, 40, 74, 78, 156, 162, 189, 206, 249, 266, 309, 378, 462, 478, 518, 530, 571, 619, 699, 726, 850, 887, 920, 931, 949, 981, 988, 1013, 1062, 1072, 1079, 1108, 1162, 1223, 1266, 1309, 1385, 1394, 1404, 1428, 1438, 1451, 1457, 1483, 1499, 1514, 1640, 1689, 1821, 3030, 3051, 3059, 3107, 3113, 3120, 3129, 3143, 3150, 3243, 3801
Zero-point energy: 4.840 eV
Entropy at 298.15 K (vibrations below 60 cm^-1 counted as 60): 458.9 J/(mol K)
Rotational constants (GHz): 3.899, 0.388, 0.361

## C=C(C)/C=N\OC(=O)CCO, C7H11NO3

Frequencies (harmonic, cm-1): 16, 32, 51, 86, 132, 160, 223, 259, 283, 313, 338, 367, 442, 483, 529, 567, 592, 660, 735, 739, 817, 879, 911, 934, 946, 950, 998, 1006, 1062, 1074, 1078, 1108, 1156, 1222, 1264, 1340, 1350, 1395, 1404, 1419, 1437, 1454, 1458, 1489, 1503, 1513, 1652, 1680, 1823, 3030, 3054, 3055, 3103, 3112, 3132, 3137, 3151, 3160, 3244, 3799
Zero-point energy: 4.854 eV
Entropy at 298.15 K (vibrations below 60 cm^-1 counted as 60): 454.7 J/(mol K)
Rotational constants (GHz): 3.183, 0.460, 0.412